# Proton affinities (computed, gas phase, 298.15 K, from a machine-learned potential, ±2 kJ/mol)

## C=CCC=C(B(O)O)C1CC1

| ion formed | atom | proton affinity (kJ/mol) |
| --- | --- | --- |
| C=CCC=C(B(O)[OH2+])C1CC1 | O | 818 |

## C=CCC=C(NC(C)=O)C1CC1

| ion formed | atom | proton affinity (kJ/mol) |
| --- | --- | --- |
| C=CCC=C(NC(C)=[OH+])C1CC1 | O | 926 |

## CC#CC=C(C(=O)OC)C1CC1

| ion formed | atom | proton affinity (kJ/mol) |
| --- | --- | --- |
| CC#CC=C(C(=[OH+])OC)C1CC1 | O | 893 |
| CC#CC=C(C(=O)[OH+]C)C1CC1 | O | 805 |